Conformers (calculated, isolated molecules, atoms numbered as in the SMILES, hydrogens last, from a machine-learned potential, ±0.1 kcal/mol):

CC(C)CNc1cccc(CO)c1

| conformer | shape | ΔE (kcal/mol) |
| --- | --- | --- |
| 1 | C1-C2-C4-N5 -58°; C2-C4-N5-C6 -61°; C4-N5-C6-C7 -27°; C9-C10-C11-O12 -142°; C10-C11-O12-H29 56° | 0.00 |
| 2 | C1-C2-C4-N5 -59°; C2-C4-N5-C6 -62°; C4-N5-C6-C7 -27°; C9-C10-C11-O12 138°; C10-C11-O12-H29 -55° | 0.05 |
| 3 | C1-C2-C4-N5 -65°; C2-C4-N5-C6 -91°; C4-N5-C6-C7 18°; C9-C10-C11-O12 142°; C10-C11-O12-H29 -55° | 0.37 |
| 4 | C1-C2-C4-N5 -63°; C2-C4-N5-C6 -178°; C4-N5-C6-C7 165°; C9-C10-C11-O12 56°; C10-C11-O12-H29 50° | 0.62 |
| 5 | C1-C2-C4-N5 -64°; C2-C4-N5-C6 -91°; C4-N5-C6-C7 -163°; C9-C10-C11-O12 66°; C10-C11-O12-H29 48° | 0.76 |

O=C=C(Cc1ccc(Cl)cc1)[N+](=O)[O-]

| conformer | shape | ΔE (kcal/mol) |
| --- | --- | --- |
| 1 | C2-C3-C4-C5 0°; C3-C4-C5-C6 -88°; C2-C3-N12-O13 0° | 0.00 |
| 2 | C2-C3-C4-C5 -97°; C3-C4-C5-C6 -89°; C2-C3-N12-O13 1° | 0.45 |

C#CC[C@H](Cl)C[N+](=O)[O-]

| conformer | shape | ΔE (kcal/mol) |
| --- | --- | --- |
| 1 | C2-C3-C4-Cl5 -176°; C3-C4-C6-N7 -175°; C4-C6-N7-O8 46° | 0.00 |
| 2 | C2-C3-C4-Cl5 67°; C3-C4-C6-N7 -64°; C4-C6-N7-O8 -23° | 0.35 |
| 3 | C2-C3-C4-Cl5 67°; C3-C4-C6-N7 -173°; C4-C6-N7-O8 -133° | 0.90 |
| 4 | C2-C3-C4-Cl5 -177°; C3-C4-C6-N7 69°; C4-C6-N7-O8 -62° | 1.01 |
| 5 | C2-C3-C4-Cl5 -64°; C3-C4-C6-N7 -62°; C4-C6-N7-O8 -55° | 1.29 |

N#CC/C=N/CF

| conformer | shape | ΔE (kcal/mol) |
| --- | --- | --- |
| 1 | C2-C3-C4-N5 -129°; C4-N5-C6-F7 1° | 0.00 |
| 2 | C2-C3-C4-N5 -129°; C4-N5-C6-F7 133° | 3.43 |